# Calculated conformers (isolated molecules, atoms numbered as in the SMILES, hydrogens last, machine-learned potential, ±0.4 kJ/mol)

## NC(=O)c1nc(C(F)F)c2c(F)ccc(C#Cc3cccs3)c2n1

conformer: shape, ΔE (kJ/mol)
1: H25-N1-C2-O3 -4°; N1-C2-C4-N5 -180°; N5-C6-C7-F8 -120°, 0.00
2: H25-N1-C2-O3 -180°; N1-C2-C4-N5 1°; N5-C6-C7-F8 -108°, 2.15
3: H25-N1-C2-O3 -1°; N1-C2-C4-N5 -176°; N5-C6-C7-F8 110°, 7.87

## C=C[C@@]1(CO)CC[C@H](N(C)P(C)C)CC1

1: C1-C2-C3-C4 34°; C2-C3-C4-O5 59°; C3-C4-O5-H21 -57°; C7-C8-N9-C10 53°; C8-N9-P11-C12 -102°; C2 on C3 axial; C4 on C3 equatorial; N9 on C8 axial, 0.00
2: C1-C2-C3-C4 105°; C2-C3-C4-O5 -60°; C3-C4-O5-H21 51°; C7-C8-N9-C10 78°; C8-N9-P11-C12 105°, 4.10
3: C1-C2-C3-C4 -110°; C2-C3-C4-O5 69°; C3-C4-O5-H21 -55°; C7-C8-N9-C10 -57°; C8-N9-P11-C12 108°, 7.50
4: C1-C2-C3-C4 -102°; C2-C3-C4-O5 -175°; C3-C4-O5-H21 -180°; C7-C8-N9-C10 -45°; C8-N9-P11-C12 -110°; C2 on C3 axial; C4 on C3 equatorial; N9 on C8 axial, 11.97
5: C1-C2-C3-C4 -112°; C2-C3-C4-O5 -179°; C3-C4-O5-H21 -180°; C7-C8-N9-C10 -68°; C8-N9-P11-C12 -107°, 13.66

## N[C@](O)(CO)C[N+](=O)[O-]

1: H10-N1-C2-O3 -68°; N1-C2-O3-H12 68°; N1-C2-C4-O5 -56°; C2-C4-O5-H15 47°; N1-C2-C6-N7 -56°; hydrogen bond O3-H···O9 2.11 Å; hydrogen bond O5-H···N1 2.29 Å, 0.00
2: H10-N1-C2-O3 -41°; N1-C2-O3-H12 157°; N1-C2-C4-O5 62°; C2-C4-O5-H15 54°; N1-C2-C6-N7 176°; hydrogen bond O3-H···O9 1.96 Å, 2.54
3: H10-N1-C2-O3 -56°; N1-C2-O3-H12 -137°; N1-C2-C4-O5 155°; C2-C4-O5-H15 77°; N1-C2-C6-N7 -173°; hydrogen bond O3-H···O5 2.00 Å; hydrogen bond O5-H···O9 1.98 Å, 3.85
4: H10-N1-C2-O3 48°; N1-C2-O3-H12 71°; N1-C2-C4-O5 -56°; C2-C4-O5-H15 176°; N1-C2-C6-N7 -52°; hydrogen bond O3-H···O9 2.00 Å, 8.56
5: H10-N1-C2-O3 -153°; N1-C2-O3-H12 26°; N1-C2-C4-O5 172°; C2-C4-O5-H15 -57°; N1-C2-C6-N7 69°; hydrogen bond N1-H···O9 2.12 Å, 8.62

## O/C=C\C=N/C1CC1

1: H9-O1-C2-C3 -8°; C2-C3-C4-N5 48°; C4-N5-C6-C7 163°, 0.00
2: H9-O1-C2-C3 1°; C2-C3-C4-N5 -178°; C4-N5-C6-C7 151°, 2.71
3: H9-O1-C2-C3 178°; C2-C3-C4-N5 -179°; C4-N5-C6-C7 -147°, 4.84

## C#Cc1nc(CC)nc(S(N)(=O)=O)c1N

1: N4-C5-C6-C7 92°; N8-C9-S10-N11 36°; C9-S10-N11-H22 69°; C9-C14-N15-H24 168°; hydrogen bond N15-H···O12 2.05 Å, 0.00
2: N4-C5-C6-C7 84°; N8-C9-S10-N11 -50°; C9-S10-N11-H22 99°; C9-C14-N15-H24 -18°; hydrogen bond N15-H···O13 2.00 Å, 8.49
3: N4-C5-C6-C7 80°; N8-C9-S10-N11 -58°; C9-S10-N11-H22 103°; C9-C14-N15-H24 10°; hydrogen bond N15-H···O13 1.99 Å, 9.36
4: N4-C5-C6-C7 -86°; N8-C9-S10-N11 -58°; C9-S10-N11-H22 -126°; C9-C14-N15-H24 167°; hydrogen bond N15-H···O12 1.99 Å, 9.54
5: N4-C5-C6-C7 -147°; N8-C9-S10-N11 -49°; C9-S10-N11-H22 -131°; C9-C14-N15-H24 -167°; hydrogen bond N15-H···O12 2.01 Å, 10.22

## FCOC(=S)C[C@H]1CO1

1: F1-C2-O3-C4 81°; C2-O3-C4-S5 2°; O3-C4-C6-C7 71°; C4-C6-C7-C8 92°, 0.00
2: F1-C2-O3-C4 -80°; C2-O3-C4-S5 -3°; O3-C4-C6-C7 -84°; C4-C6-C7-C8 92°, 0.54
3: F1-C2-O3-C4 -81°; C2-O3-C4-S5 -2°; O3-C4-C6-C7 72°; C4-C6-C7-C8 90°, 0.90
4: F1-C2-O3-C4 -82°; C2-O3-C4-S5 1°; O3-C4-C6-C7 94°; C4-C6-C7-C8 -145°, 1.59
5: F1-C2-O3-C4 180°; C2-O3-C4-S5 0°; O3-C4-C6-C7 -60°; C4-C6-C7-C8 -146°, 2.59